# Conformers (calculated, gas phase, atoms numbered as in the SMILES, hydrogens last, ±0.4 kJ/mol)

## C=CC/C=C(\B(O)O)C1CC1

conformer: shape | ΔE (kJ/mol)
1: C1-C2-C3-C4 -115°; C2-C3-C4-C5 -102°; C4-C5-B6-O7 -165°; C5-B6-O7-H18 3°; C5-B6-O8-H19 179° | 0.00
2: C1-C2-C3-C4 -114°; C2-C3-C4-C5 -114°; C4-C5-B6-O7 167°; C5-B6-O7-H18 -3°; C5-B6-O8-H19 180° | 0.60
3: C1-C2-C3-C4 -121°; C2-C3-C4-C5 122°; C4-C5-B6-O7 -127°; C5-B6-O7-H18 4°; C5-B6-O8-H19 2° | 19.33

## C=CCC=C(C1CC1)C1CC1

1: C1-C2-C3-C4 9°; C2-C3-C4-C5 -88°; C4-C5-C6-C7 -133°; C4-C5-C9-C10 26° | 0.00
2: C1-C2-C3-C4 124°; C2-C3-C4-C5 -91°; C4-C5-C6-C7 26°; C4-C5-C9-C10 169° | 2.54
3: C1-C2-C3-C4 -10°; C2-C3-C4-C5 110°; C4-C5-C6-C7 15°; C4-C5-C9-C10 -53° | 3.03
4: C1-C2-C3-C4 -116°; C2-C3-C4-C5 -118°; C4-C5-C6-C7 141°; C4-C5-C9-C10 -90° | 4.99
5: C1-C2-C3-C4 117°; C2-C3-C4-C5 112°; C4-C5-C6-C7 144°; C4-C5-C9-C10 -17° | 5.66

## C=CC/C=C(/C1CC1)S(C)(=O)=O

1: C1-C2-C3-C4 -10°; C2-C3-C4-C5 109°; C4-C5-C6-C7 89°; C4-C5-S9-C10 -80° | 0.00
2: C1-C2-C3-C4 113°; C2-C3-C4-C5 98°; C4-C5-C6-C7 -20°; C4-C5-S9-C10 94° | 0.01
3: C1-C2-C3-C4 -117°; C2-C3-C4-C5 89°; C4-C5-C6-C7 89°; C4-C5-S9-C10 -98° | 0.79
4: C1-C2-C3-C4 111°; C2-C3-C4-C5 99°; C4-C5-C6-C7 23°; C4-C5-S9-C10 77° | 3.58
5: C1-C2-C3-C4 -128°; C2-C3-C4-C5 115°; C4-C5-C6-C7 -25°; C4-C5-S9-C10 -72° | 4.69

## C=CC/C=C(\C1CC1)S(C)(=O)=O

1: C1-C2-C3-C4 10°; C2-C3-C4-C5 -109°; C4-C5-C6-C7 124°; C4-C5-S9-C10 127° | 0.00
2: C1-C2-C3-C4 -117°; C2-C3-C4-C5 -115°; C4-C5-C6-C7 128°; C4-C5-S9-C10 124° | 2.65
3: C1-C2-C3-C4 -119°; C2-C3-C4-C5 100°; C4-C5-C6-C7 140°; C4-C5-S9-C10 123° | 2.86
4: C1-C2-C3-C4 121°; C2-C3-C4-C5 -123°; C4-C5-C6-C7 -133°; C4-C5-S9-C10 -124° | 2.92
5: C1-C2-C3-C4 -116°; C2-C3-C4-C5 -125°; C4-C5-C6-C7 -130°; C4-C5-S9-C10 -125° | 3.55

## C=CC/C=C(/CC#N)C1CC1

1: C1-C2-C3-C4 -9°; C2-C3-C4-C5 111°; C4-C5-C6-C7 1°; C4-C5-C9-C10 -117° | 0.00
2: C1-C2-C3-C4 -11°; C2-C3-C4-C5 109°; C4-C5-C6-C7 -121°; C4-C5-C9-C10 -46° | 0.87
3: C1-C2-C3-C4 -126°; C2-C3-C4-C5 115°; C4-C5-C6-C7 -121°; C4-C5-C9-C10 -120° | 3.33
4: C1-C2-C3-C4 117°; C2-C3-C4-C5 115°; C4-C5-C6-C7 -120°; C4-C5-C9-C10 -120° | 3.38
5: C1-C2-C3-C4 -116°; C2-C3-C4-C5 -118°; C4-C5-C6-C7 -120°; C4-C5-C9-C10 -122° | 4.23

## C=CC/C=C(/CCl)C1CC1

1: C1-C2-C3-C4 -10°; C2-C3-C4-C5 110°; C4-C5-C6-Cl7 -115°; C4-C5-C8-C9 -47° | 0.00
2: C1-C2-C3-C4 -126°; C2-C3-C4-C5 116°; C4-C5-C6-Cl7 -114°; C4-C5-C8-C9 -51° | 2.33
3: C1-C2-C3-C4 -117°; C2-C3-C4-C5 -116°; C4-C5-C6-Cl7 114°; C4-C5-C8-C9 122° | 2.36
4: C1-C2-C3-C4 -118°; C2-C3-C4-C5 -117°; C4-C5-C6-Cl7 -115°; C4-C5-C8-C9 -124° | 3.11
5: C1-C2-C3-C4 11°; C2-C3-C4-C5 -109°; C4-C5-C6-Cl7 -114°; C4-C5-C8-C9 -129° | 3.40